Computed isomers (isolated molecules, 298.15 K, from a machine-learned potential, ±1.1 kJ/mol):

C7H12FN

{"isomer": "C=C/C=C\\N(C)CCF", "enthalpy_above_the_lowest_of_these_kj_per_mol": 18}
{"isomer": "C=C/C=C/N(C)CCF", "enthalpy_above_the_lowest_of_these_kj_per_mol": 0}

C5H10N2O

{"isomer": "C/N=C(\\N)C[C@H]1CO1", "enthalpy_above_the_lowest_of_these_kj_per_mol": 147}
{"isomer": "C/N=C(\\CN)C(C)=O", "enthalpy_above_the_lowest_of_these_kj_per_mol": 91}
{"isomer": "N#C[C@H](CO)CCN", "enthalpy_above_the_lowest_of_these_kj_per_mol": 62}
{"isomer": "C/N=C/CNC(C)=O", "enthalpy_above_the_lowest_of_these_kj_per_mol": 25}
{"isomer": "C/N=C(\\C)NC(C)=O", "enthalpy_above_the_lowest_of_these_kj_per_mol": 0}

C9H15N

{"isomer": "C#CC/C=N\\CC(C)(C)C", "enthalpy_above_the_lowest_of_these_kj_per_mol": 12}
{"isomer": "C#CC/C=N/CC(C)(C)C", "enthalpy_above_the_lowest_of_these_kj_per_mol": 0}

C11H9BrClN7O4

{"isomer": "NC(=O)c1cc(OCCl)ccc1N(/C=N\\O)C(=O)n1nnc(Br)n1", "enthalpy_above_the_lowest_of_these_kj_per_mol": 7}
{"isomer": "NC(=O)c1cc(OCCl)ccc1N(/C=N/O)C(=O)n1nnc(Br)n1", "enthalpy_above_the_lowest_of_these_kj_per_mol": 0}